Conformers (computed, isolated molecules, atoms numbered as in the SMILES, hydrogens last, ±0.1 kcal/mol):

**Cc1ccc([C@@H](CN)C[S@@](C)=O)cc1**

conformer: shape | energy above the lowest (kcal/mol)
1: C4-C5-C6-C7 94°; C5-C6-C7-N8 65°; C6-C7-N8-H23 169°; C5-C6-C9-S10 168°; C6-C9-S10-C11 -168° | 0.00
2: C4-C5-C6-C7 119°; C5-C6-C7-N8 -161°; C6-C7-N8-H23 -79°; C5-C6-C9-S10 173°; C6-C9-S10-C11 -46°; hydrogen bond N8-H···O12 1.97 Å | 0.63
3: C4-C5-C6-C7 -86°; C5-C6-C7-N8 63°; C6-C7-N8-H23 -76°; C5-C6-C9-S10 146°; C6-C9-S10-C11 -75° | 1.12
4: C4-C5-C6-C7 116°; C5-C6-C7-N8 -60°; C6-C7-N8-H23 -179°; C5-C6-C9-S10 75°; C6-C9-S10-C11 -81° | 1.20
5: C4-C5-C6-C7 108°; C5-C6-C7-N8 -62°; C6-C7-N8-H23 65°; C5-C6-C9-S10 49°; C6-C9-S10-C11 61° | 1.24

**Cc1ccc([C@@H](CN)C[S@](C)=O)cc1**

1: C4-C5-C6-C7 123°; C5-C6-C7-N8 78°; C6-C7-N8-H23 87°; C5-C6-C9-S10 174°; C6-C9-S10-C11 -174°; hydrogen bond N8-H···O12 2.15 Å | 0.00
2: C4-C5-C6-C7 -56°; C5-C6-C7-N8 -58°; C6-C7-N8-H23 -60°; C5-C6-C9-S10 63°; C6-C9-S10-C11 168° | 0.18
3: C4-C5-C6-C7 122°; C5-C6-C7-N8 -175°; C6-C7-N8-H23 -177°; C5-C6-C9-S10 66°; C6-C9-S10-C11 168° | 0.52
4: C4-C5-C6-C7 121°; C5-C6-C7-N8 -171°; C6-C7-N8-H23 -65°; C5-C6-C9-S10 65°; C6-C9-S10-C11 171° | 1.42
5: C4-C5-C6-C7 118°; C5-C6-C7-N8 -61°; C6-C7-N8-H23 -174°; C5-C6-C9-S10 166°; C6-C9-S10-C11 -174° | 1.53

**OCc1ccc(C2CC2)o1**

1: H11-O1-C2-C3 58°; O1-C2-C3-C4 110°; C5-C6-C7-C8 90° | 0.00
2: H11-O1-C2-C3 57°; O1-C2-C3-C4 111°; C5-C6-C7-C8 31° | 0.83
3: H11-O1-C2-C3 180°; O1-C2-C3-C4 -2°; C5-C6-C7-C8 -147° | 1.54
4: H11-O1-C2-C3 176°; O1-C2-C3-C4 -3°; C5-C6-C7-C8 89° | 1.85

**N#C[C@@H]1CN[C@@H](NC(=O)c2ccccn2)[C@@H](Cl)C1**

1: N5-C6-N7-C8 -131°; C6-N7-C8-O9 3°; N7-C8-C10-C11 180°; C2 on C3 equatorial; N7 on C6 equatorial; Cl17 on C16 axial | 0.00
2: N5-C6-N7-C8 73°; C6-N7-C8-O9 -1°; N7-C8-C10-C11 -178°; C2 on C3 axial; N7 on C6 axial; Cl17 on C16 equatorial; hydrogen bond N7-H···N15 2.10 Å | 4.78
3: N5-C6-N7-C8 -65°; C6-N7-C8-O9 -1°; N7-C8-C10-C11 178° | 4.96
4: N5-C6-N7-C8 -137°; C6-N7-C8-O9 2°; N7-C8-C10-C11 180° | 7.50

**N#C[C@@H]1CN[C@@H](NC(=O)c2ccccn2)[C@H](Cl)C1**

1: N5-C6-N7-C8 -166°; C6-N7-C8-O9 -11°; N7-C8-C10-C11 177°; C2 on C3 axial; N7 on C6 axial; Cl17 on C16 axial | 0.00
2: N5-C6-N7-C8 -62°; C6-N7-C8-O9 8°; N7-C8-C10-C11 -177°; hydrogen bond N5-H···O9 2.25 Å | 2.80

**N#C[C@@H]1CN[C@H](NC(=O)c2ccccn2)[C@@H](Cl)C1**

1: N5-C6-N7-C8 66°; C6-N7-C8-O9 -4°; N7-C8-C10-C11 179°; C2 on C3 axial; N7 on C6 equatorial; Cl17 on C16 equatorial; hydrogen bond N5-H···O9 2.26 Å | 0.00
2: N5-C6-N7-C8 167°; C6-N7-C8-O9 10°; N7-C8-C10-C11 -176°; C2 on C3 equatorial; N7 on C6 axial; Cl17 on C16 axial | 0.08
3: N5-C6-N7-C8 -59°; C6-N7-C8-O9 2°; N7-C8-C10-C11 -180°; C2 on C3 axial; N7 on C6 equatorial; Cl17 on C16 equatorial; hydrogen bond N5-H···O9 2.23 Å | 0.42
4: N5-C6-N7-C8 97°; C6-N7-C8-O9 0°; N7-C8-C10-C11 179°; C2 on C3 axial; N7 on C6 equatorial; Cl17 on C16 equatorial | 1.71